Computed reaction thermochemistry (isolated molecules, 298.15 K, from a machine-learned potential, ±3 kJ/mol)

| reaction | type | reaction enthalpy (kJ/mol) |
| --- | --- | --- |
| COC(=O)CC(N)CSC + C → CCSC + COC(=O)CCN | exchange of groups with methane | 29.2 |
| COC(=O)CC(N)CSC + C → CCC(=O)OC + CSCCN | exchange of groups with methane | 29.8 |
| COC(=O)CC(N)CSC + ClCl → COC(=O)CC(N)(Cl)CSC + Cl | chlorination of a saturated carbon | -143.4 |
| COC(=O)CC(N)CSC + ClCl → COC(=O)C(Cl)C(N)CSC + Cl | chlorination of a saturated carbon | -105.0 |
| COC(=O)CC(N)CSC + O → CO + CSCC(N)CC(=O)O | hydrolysis of the C(=O)-O bond | 20.8 |
| COC(=O)CC(N)CSC + OO → COC(=O)CC(N)CS(C)=O + O | oxidation of the sulfur atom with hydrogen peroxide | -215.2 |
| O=[N+]([O-])c1ccc(CC(Cl)[N+](=O)[O-])cc1 + C → CCc1ccc([N+](=O)[O-])cc1 + O=[N+]([O-])CCl | exchange of groups with methane | 30.8 |
| O=[N+]([O-])c1ccc(CC(Cl)[N+](=O)[O-])cc1 + ClCl → O=[N+]([O-])c1ccc(CC(Cl)[N+](=O)[O-])c(Cl)c1 + Cl | chlorination of the aromatic ring | -120.0 |
| O=[N+]([O-])c1ccc(CC(Cl)[N+](=O)[O-])cc1 + O → O=[N+]([O-])c1ccc(CC(O)[N+](=O)[O-])cc1 + Cl | exchange of chlorine for hydroxyl | -16.7 |
| O=[N+]([O-])c1ccc(CC(Cl)[N+](=O)[O-])cc1 + 3 [H][H] → NC(Cl)Cc1ccc([N+](=O)[O-])cc1 + 2 O | reduction of the nitro group with hydrogen | -479.8 |
| O=[N+]([O-])c1ccc(CC(Cl)[N+](=O)[O-])cc1 + ClCl → O=[N+]([O-])c1ccc(C(Cl)C(Cl)[N+](=O)[O-])cc1 + Cl | chlorination of a saturated carbon | -105.1 |
| O=[N+]([O-])c1ccc(CC(Cl)[N+](=O)[O-])cc1 + ClCl → O=[N+]([O-])c1ccc(CC(Cl)(Cl)[N+](=O)[O-])cc1 + Cl | chlorination of a saturated carbon | -92.4 |
| O=[N+]([O-])c1ccc(CC(Cl)[N+](=O)[O-])cc1 → O=[N+]([O-])C=Cc1ccc([N+](=O)[O-])cc1 + Cl | loss of hydrogen chloride | 41.9 |
| O=[N+]([O-])c1ccc(CC(Cl)[N+](=O)[O-])cc1 + O[N+](=O)[O-] → O=[N+]([O-])c1ccc(CC(Cl)[N+](=O)[O-])c([N+](=O)[O-])c1 + O | nitration of the aromatic ring with nitric acid | -106.5 |